Calculated acidities (gas phase, 298.15 K, ±0.5 kcal/mol)

**COC(=O)CC=CC(=O)CCc1ccccc1**

ion formed: atom, deprotonation enthalpy (kcal/mol)
COC(=O)[CH-]C=CC(=O)CCc1ccccc1: C, 335.2
COC(=O)CC=CC(=O)[CH-]Cc1ccccc1: C, 352.8

**C=CC1CCCCC1NC(C)=O**

C=CC1CCCCC1[N-]C(C)=O: N, 358.4
C=CC1CCCCC1NC([CH2-])=O: C, 376.7

**NC=C(c1ccccc1)C1CC1**

[NH-]C=C(c1ccccc1)C1CC1: N, 358.2

**COC(=O)c1ccc(CO)cn1**

COC(=O)c1ccc(C[O-])cn1: O, 359.8